# Tautomeric equilibria (calculated, isolated molecules, 298.15 K, machine-learned potential, ±0.7 kcal/mol)

tautomer A	tautomer B	ΔH (A to B) (kcal/mol)	ΔG (A to B) (kcal/mol)
N#Cc1ccc(CC(=O)OO[N+](=O)[O-])cc1	N#Cc1ccc(C=C(O)OO[N+](=O)[O-])cc1	18.3	18.4
NCC(=O)OO[N+](=O)[O-]	N=CC(O)OO[N+](=O)[O-]	16.2	16.9
Nc1ccc(CC(=O)OO[N+](=O)[O-])cc1	Nc1ccc(C=C(O)OO[N+](=O)[O-])cc1	19.6	19.0